Conformers, calculated (gas phase, atoms numbered as in the SMILES, hydrogens last, from a machine-learned potential, ±0.1 kcal/mol):

**CP(C)COCOCC(C)(C)C**

conformer: shape | relative energy (kcal/mol)
- 1: C1-P2-C4-O5 -53°; P2-C4-O5-C6 173°; C4-O5-C6-O7 -66°; O5-C6-O7-C8 -66°; C6-O7-C8-C9 177° | 0.00
- 2: C1-P2-C4-O5 52°; P2-C4-O5-C6 -173°; C4-O5-C6-O7 65°; O5-C6-O7-C8 63°; C6-O7-C8-C9 175° | 0.11
- 3: C1-P2-C4-O5 -172°; P2-C4-O5-C6 -177°; C4-O5-C6-O7 65°; O5-C6-O7-C8 67°; C6-O7-C8-C9 -176° | 1.49
- 4: C1-P2-C4-O5 -76°; P2-C4-O5-C6 -82°; C4-O5-C6-O7 -67°; O5-C6-O7-C8 -66°; C6-O7-C8-C9 180° | 1.51
- 5: C1-P2-C4-O5 52°; P2-C4-O5-C6 -115°; C4-O5-C6-O7 -64°; O5-C6-O7-C8 -63°; C6-O7-C8-C9 -176° | 1.65

**O=C1OC[C@H](Oc2ccccc2)[C@H]1c1cccs1**

- 1: C4-C5-O6-C7 175°; C5-O6-C7-C8 -8°; C5-C13-C14-C15 99° | 0.00
- 2: C4-C5-O6-C7 175°; C5-O6-C7-C8 -3°; C5-C13-C14-C15 -123° | 0.45
- 3: C4-C5-O6-C7 74°; C5-O6-C7-C8 6°; C5-C13-C14-C15 105° | 0.82
- 4: C4-C5-O6-C7 149°; C5-O6-C7-C8 -167°; C5-C13-C14-C15 78° | 1.31